## Calculated bond strengths (gas phase, 298.15 K, some bonds left out, machine-learned potential, ±1.9 kJ/mol)

### CSCCCC(=O)OO

{"bond": "O-O", "radicals_formed": "CSCCCC([O])=O + [OH]", "bond_dissociation_enthalpy_kj_per_mol": 195}
{"bond": "C-S", "radicals_formed": "[CH3] + O=C(CCC[S])OO", "bond_dissociation_enthalpy_kj_per_mol": 310}
{"bond": "C-S", "radicals_formed": "C[S] + [CH2]CCC(=O)OO", "bond_dissociation_enthalpy_kj_per_mol": 311}
{"bond": "C-C", "radicals_formed": "[CH2]SC + [CH2]CC(=O)OO", "bond_dissociation_enthalpy_kj_per_mol": 349}
{"bond": "C-O", "radicals_formed": "CSCCC[C]=O + [O]O", "bond_dissociation_enthalpy_kj_per_mol": 349}
{"bond": "C-C", "radicals_formed": "[CH2]CSC + [CH2]C(=O)OO", "bond_dissociation_enthalpy_kj_per_mol": 362}
{"bond": "C-H", "radicals_formed": "CS[CH]CCC(=O)OO + [H]", "bond_dissociation_enthalpy_kj_per_mol": 391}
{"bond": "C-H", "radicals_formed": "CSCC[CH]C(=O)OO + [H]", "bond_dissociation_enthalpy_kj_per_mol": 395}
{"bond": "C-H", "radicals_formed": "[CH2]SCCCC(=O)OO + [H]", "bond_dissociation_enthalpy_kj_per_mol": 396}
{"bond": "O-H", "radicals_formed": "CSCCCC(=O)O[O] + [H]", "bond_dissociation_enthalpy_kj_per_mol": 406}
{"bond": "C-H", "radicals_formed": "CSC[CH]CC(=O)OO + [H]", "bond_dissociation_enthalpy_kj_per_mol": 415}

### CSCCCC(C)C

{"bond": "C-S", "radicals_formed": "C[S] + [CH2]CCC(C)C", "bond_dissociation_enthalpy_kj_per_mol": 304}
{"bond": "C-S", "radicals_formed": "[CH3] + CC(C)CCC[S]", "bond_dissociation_enthalpy_kj_per_mol": 306}
{"bond": "C-C", "radicals_formed": "[CH2]SC + [CH2]CC(C)C", "bond_dissociation_enthalpy_kj_per_mol": 340}
{"bond": "C-C", "radicals_formed": "[CH2]CCSC + C[CH]C", "bond_dissociation_enthalpy_kj_per_mol": 365}
{"bond": "C-C", "radicals_formed": "[CH2]CSC + [CH2]C(C)C", "bond_dissociation_enthalpy_kj_per_mol": 367}
{"bond": "C-C", "radicals_formed": "C[CH]CCCSC + [CH3]", "bond_dissociation_enthalpy_kj_per_mol": 368}
{"bond": "C-H", "radicals_formed": "CS[CH]CCC(C)C + [H]", "bond_dissociation_enthalpy_kj_per_mol": 387}
{"bond": "C-H", "radicals_formed": "[CH2]SCCCC(C)C + [H]", "bond_dissociation_enthalpy_kj_per_mol": 390}
{"bond": "C-H", "radicals_formed": "CSCCC[C](C)C + [H]", "bond_dissociation_enthalpy_kj_per_mol": 405}
{"bond": "C-H", "radicals_formed": "CSC[CH]CC(C)C + [H]", "bond_dissociation_enthalpy_kj_per_mol": 407}
{"bond": "C-H", "radicals_formed": "CSCC[CH]C(C)C + [H]", "bond_dissociation_enthalpy_kj_per_mol": 414}
{"bond": "C-H", "radicals_formed": "[CH2]C(C)CCCSC + [H]", "bond_dissociation_enthalpy_kj_per_mol": 426}

### CSCCCC1CC1

{"bond": "C-S", "radicals_formed": "C[S] + [CH2]CCC1CC1", "bond_dissociation_enthalpy_kj_per_mol": 305}
{"bond": "C-S", "radicals_formed": "[CH3] + [S]CCCC1CC1", "bond_dissociation_enthalpy_kj_per_mol": 305}
{"bond": "C-C", "radicals_formed": "[CH2]SC + [CH2]CC1CC1", "bond_dissociation_enthalpy_kj_per_mol": 342}
{"bond": "C-C", "radicals_formed": "[CH2]CSC + [CH2]C1CC1", "bond_dissociation_enthalpy_kj_per_mol": 358}
{"bond": "C-H", "radicals_formed": "CS[CH]CCC1CC1 + [H]", "bond_dissociation_enthalpy_kj_per_mol": 388}
{"bond": "C-H", "radicals_formed": "[CH2]SCCCC1CC1 + [H]", "bond_dissociation_enthalpy_kj_per_mol": 391}
{"bond": "C-H", "radicals_formed": "CSCC[CH]C1CC1 + [H]", "bond_dissociation_enthalpy_kj_per_mol": 406}
{"bond": "C-H", "radicals_formed": "CSC[CH]CC1CC1 + [H]", "bond_dissociation_enthalpy_kj_per_mol": 408}
{"bond": "C-C", "radicals_formed": "[CH2]CCSC + [CH]1CC1", "bond_dissociation_enthalpy_kj_per_mol": 412}
{"bond": "C-H", "radicals_formed": "CSCCC[C]1CC1 + [H]", "bond_dissociation_enthalpy_kj_per_mol": 443}
{"bond": "C-H", "radicals_formed": "CSCCCC1[CH]C1 + [H]", "bond_dissociation_enthalpy_kj_per_mol": 454}